# Heats of reaction, calculated (isolated molecules, 298.15 K, ±3 kJ/mol)

{"reaction": "NC1OC(=O)C(Br)C1Cl + hydrogen chloride (Cl) ⇌ NC1CC(Br)C(=O)O1 + chlorine (ClCl)", "heat_of_reaction_kj_per_mol": 115.3, "gibbs_energy_of_reaction_kj_per_mol": 111.9}
{"reaction": "NC1C=COC1=O + hydrogen bromide (Br) ⇌ NC1CC(Br)OC1=O", "heat_of_reaction_kj_per_mol": -74.2, "gibbs_energy_of_reaction_kj_per_mol": -29.0}
{"reaction": "NC1CC(C=NO)C(=O)O1 + water (O) ⇌ NC1CC(C=O)C(=O)O1 + hydroxylamine (NO)", "heat_of_reaction_kj_per_mol": 53.6, "gibbs_energy_of_reaction_kj_per_mol": 48.3}
{"reaction": "NC1CC(CO)OC1=O ⇌ NC1CC(C=O)OC1=O + hydrogen ([H][H])", "heat_of_reaction_kj_per_mol": 90.9, "gibbs_energy_of_reaction_kj_per_mol": 55.5}
{"reaction": "NC1CC(C(O)Cl)C(=O)O1 + hydrogen chloride (Cl) ⇌ NC1CC(CO)C(=O)O1 + chlorine (ClCl)", "heat_of_reaction_kj_per_mol": 142.6, "gibbs_energy_of_reaction_kj_per_mol": 138.9}
{"reaction": "NC1(Cl)CC(Cl)OC1=O + hydrogen chloride (Cl) ⇌ NC1CC(Cl)OC1=O + chlorine (ClCl)", "heat_of_reaction_kj_per_mol": 129.2, "gibbs_energy_of_reaction_kj_per_mol": 125.5}
{"reaction": "NC1OC(=O)C(F)C1Cl + hydrogen chloride (Cl) ⇌ NC1CC(F)C(=O)O1 + chlorine (ClCl)", "heat_of_reaction_kj_per_mol": 111.6, "gibbs_energy_of_reaction_kj_per_mol": 108.2}
{"reaction": "NC1C(=O)OC(F)C1Cl + hydrogen chloride (Cl) ⇌ NC1CC(F)OC1=O + chlorine (ClCl)", "heat_of_reaction_kj_per_mol": 107.9, "gibbs_energy_of_reaction_kj_per_mol": 105.0}
{"reaction": "NC1CC(N)(Cl)OC1=O + hydrogen chloride (Cl) ⇌ NC1CC(N)C(=O)O1 + chlorine (ClCl)", "heat_of_reaction_kj_per_mol": 130.7, "gibbs_energy_of_reaction_kj_per_mol": 130.0}
{"reaction": "NC1C=CC(=O)O1 + water (O) ⇌ NC1CC(O)C(=O)O1", "heat_of_reaction_kj_per_mol": -32.7, "gibbs_energy_of_reaction_kj_per_mol": 14.2}
{"reaction": "NC1OC(=O)C(S)C1Cl + hydrogen chloride (Cl) ⇌ NC1CC(S)C(=O)O1 + chlorine (ClCl)", "heat_of_reaction_kj_per_mol": 112.4, "gibbs_energy_of_reaction_kj_per_mol": 110.2}
{"reaction": "NC1(Cl)CCC(=O)O1 + hydrogen chloride (Cl) ⇌ NC1CCC(=O)O1 + chlorine (ClCl)", "heat_of_reaction_kj_per_mol": 131.4, "gibbs_energy_of_reaction_kj_per_mol": 128.8}